Effects of one substituent, computed (gas phase, 298.15 K, machine-learned potential, ±3 kJ/mol):

Addition of methanol to the carbonyl group with CO:

| substituent | molecule | product | reaction enthalpy (kJ/mol) |
| --- | --- | --- | --- |
| cyclopropyl | CC(C)(C)c1cccc(C(=O)CC2CC2)c1 | COC(O)(CC1CC1)c1cccc(C(C)(C)C)c1 | -37 |
| fluoro | CC(C)(C)c1cccc(C(=O)CF)c1 | COC(O)(CF)c1cccc(C(C)(C)C)c1 | -49 |
| bromo | CC(C)(C)c1cccc(C(=O)CBr)c1 | COC(O)(CBr)c1cccc(C(C)(C)C)c1 | -44 |
| mercapto | CC(C)(C)c1cccc(C(=O)CS)c1 | COC(O)(CS)c1cccc(C(C)(C)C)c1 | -48 |
| vinyl | C=CCC(=O)c1cccc(C(C)(C)C)c1 | C=CCC(O)(OC)c1cccc(C(C)(C)C)c1 | -40 |
| ethyl | CCCC(=O)c1cccc(C(C)(C)C)c1 | CCCC(O)(OC)c1cccc(C(C)(C)C)c1 | -31 |
| ethynyl | C#CCC(=O)c1cccc(C(C)(C)C)c1 | C#CCC(O)(OC)c1cccc(C(C)(C)C)c1 | -40 |
| methoxy | COCC(=O)c1cccc(C(C)(C)C)c1 | COCC(O)(OC)c1cccc(C(C)(C)C)c1 | -45 |

Bond dissociation enthalpy:

| substituent | molecule | product | bond dissociation enthalpy (kJ/mol) |
| --- | --- | --- | --- |
| acetamido | CC(=O)NC(NC(=O)c1ccccc1)[N+](=O)[O-] | CC(=O)NC(N[C]=O)[N+](=O)[O-] + [c]1ccccc1 | 439 |
| bromo | O=C(NC(Br)[N+](=O)[O-])c1ccccc1 | O=[C]NC(Br)[N+](=O)[O-] + [c]1ccccc1 | 437 |
| cyclopropyl | O=C(NC(C1CC1)[N+](=O)[O-])c1ccccc1 | O=[C]NC(C1CC1)[N+](=O)[O-] + [c]1ccccc1 | 433 |
| hydroxy | O=C(NC(O)[N+](=O)[O-])c1ccccc1 | O=[C]NC(O)[N+](=O)[O-] + [c]1ccccc1 | 434 |
| dimethylamino | CN(C)C(NC(=O)c1ccccc1)[N+](=O)[O-] | CN(C)C(N[C]=O)[N+](=O)[O-] + [c]1ccccc1 | 432 |
| carboxy | O=C(NC(C(=O)O)[N+](=O)[O-])c1ccccc1 | O=[C]NC(C(=O)O)[N+](=O)[O-] + [c]1ccccc1 | 440 |
| ethyl | CCC(NC(=O)c1ccccc1)[N+](=O)[O-] | CCC(N[C]=O)[N+](=O)[O-] + [c]1ccccc1 | 433 |
| H | O=C(NC[N+](=O)[O-])c1ccccc1 | O=[C]NC[N+](=O)[O-] + [c]1ccccc1 | 434 |

| substituent | molecule | product | bond dissociation enthalpy (kJ/mol) |
| --- | --- | --- | --- |
| 2-furyl | COCC(O)(O)Cc1ccco1 | COC[C](O)Cc1ccco1 + [OH] | 417 |
| cyanomethyl | COCC(O)(O)CCC#N | COC[C](O)CCC#N + [OH] | 416 |
| hydroxymethyl | COCC(O)(O)CCO | COC[C](O)CCO + [OH] | 417 |
| phenyl | COCC(O)(O)Cc1ccccc1 | COC[C](O)Cc1ccccc1 + [OH] | 416 |
| carbamoyl | COCC(O)(O)CC(N)=O | COC[C](O)CC(N)=O + [OH] | 416 |
| H | COCC(C)(O)O | COC[C](C)O + [OH] | 415 |